**Bond lengths and angles (computed, gas phase, atoms numbered as in the SMILES, hydrogens last)**

C[C@@H](C[SiH3])OC(=O)C[S@](C)=O:

bond    length (Å)
C1-C2   1.513
C2-C3   1.518
C3-Si4  1.878
C2-O5   1.455
O5-C6   1.333
C6=O7   1.207
C6-C8   1.504
C8-S9   1.830
S9-C10  1.794
S9=O11  1.480

angle       value (degrees)
C1-C2-C3    113.6
C1-C2-O5    108.9
C3-C2-O5    105.7
C2-C3-Si4   113.7
C2-O5-C6    116.5
O5-C6-O7    125.2
O5-C6-C8    110.7
O7-C6-C8    124.1
C6-C8-S9    109.4
C8-S9-C10   97.4
C8-S9-O11   106.8
C10-S9-O11  106.7

CC(C)C/N=C\S:

bond   length (Å)
C1-C2  1.522
C2-C3  1.522
C2-C4  1.521
C4-N5  1.455
N5=C6  1.264
C6-S7  1.775

angle     value (degrees)
C1-C2-C3  111.2
C1-C2-C4  110.7
C3-C2-C4  109.9
C2-C4-N5  111.4
C4-N5-C6  117.8
N5-C6-S7  124.8

O=C(O)CC[C@@H](Br)C(=O)O:

bond    length (Å)
O1=C2   1.205
C2-O3   1.346
C2-C4   1.503
C4-C5   1.518
C5-C6   1.514
C6-Br7  1.959
C6-C8   1.510
C8=O9   1.201
C8-O10  1.342

angle      value (degrees)
O1-C2-O3   122.6
O1-C2-C4   125.8
O3-C2-C4   111.6
C2-C4-C5   113.1
C4-C5-C6   114.1
C5-C6-Br7  111.2
C5-C6-C8   111.7
Br7-C6-C8  106.1
C6-C8-O9   124.7
C6-C8-O10  111.7
O9-C8-O10  123.7